**Calculated bond dissociation enthalpy by substituent (isolated molecules, 298.15 K, ±2 kJ/mol)**

{"substituent": "carbamoyl", "molecule": "CN(C)C1CCN(C(N)=O)C(=O)C1", "product": "CN(C)[C]1CCN(C(N)=O)C(=O)C1 + [H]", "bond_dissociation_enthalpy_kj_per_mol": 379.6}
{"substituent": "methoxy", "molecule": "CON1CCC(N(C)C)CC1=O", "product": "CON1CC[C](N(C)C)CC1=O + [H]", "bond_dissociation_enthalpy_kj_per_mol": 383.1}
{"substituent": "methylthio", "molecule": "CSN1CCC(N(C)C)CC1=O", "product": "CSN1CC[C](N(C)C)CC1=O + [H]", "bond_dissociation_enthalpy_kj_per_mol": 383.2}
{"substituent": "methylsulfonyl", "molecule": "CN(C)C1CCN(S(C)(=O)=O)C(=O)C1", "product": "CN(C)[C]1CCN(S(C)(=O)=O)C(=O)C1 + [H]", "bond_dissociation_enthalpy_kj_per_mol": 383.3}
{"substituent": "acetamido", "molecule": "CC(=O)NN1CCC(N(C)C)CC1=O", "product": "CC(=O)NN1CC[C](N(C)C)CC1=O + [H]", "bond_dissociation_enthalpy_kj_per_mol": 383.3}
{"substituent": "methyl", "molecule": "CN1CCC(N(C)C)CC1=O", "product": "CN(C)[C]1CCN(C)C(=O)C1 + [H]", "bond_dissociation_enthalpy_kj_per_mol": 383.6}
{"substituent": "benzyl", "molecule": "CN(C)C1CCN(Cc2ccccc2)C(=O)C1", "product": "CN(C)[C]1CCN(Cc2ccccc2)C(=O)C1 + [H]", "bond_dissociation_enthalpy_kj_per_mol": 383.8}
{"substituent": "mercapto", "molecule": "CN(C)C1CCN(S)C(=O)C1", "product": "CN(C)[C]1CCN(S)C(=O)C1 + [H]", "bond_dissociation_enthalpy_kj_per_mol": 384.3}
{"substituent": "vinyl", "molecule": "C=CN1CCC(N(C)C)CC1=O", "product": "C=CN1CC[C](N(C)C)CC1=O + [H]", "bond_dissociation_enthalpy_kj_per_mol": 384.4}
{"substituent": "isopropyl", "molecule": "CC(C)N1CCC(N(C)C)CC1=O", "product": "CC(C)N1CC[C](N(C)C)CC1=O + [H]", "bond_dissociation_enthalpy_kj_per_mol": 384.6}
{"substituent": "cyclopropyl", "molecule": "CN(C)C1CCN(C2CC2)C(=O)C1", "product": "CN(C)[C]1CCN(C2CC2)C(=O)C1 + [H]", "bond_dissociation_enthalpy_kj_per_mol": 384.9}
{"substituent": "cyano", "molecule": "CN(C)C1CCN(C#N)C(=O)C1", "product": "CN(C)[C]1CCN(C#N)C(=O)C1 + [H]", "bond_dissociation_enthalpy_kj_per_mol": 386.4}